**Reaction thermochemistry, computed (isolated molecules, 298.15 K, from a machine-learned potential, ±0.03 eV)**

| reaction | type | reaction enthalpy (eV) | ΔG (eV) | log10 K |
| --- | --- | --- | --- | --- |
| C#Cc1c[nH]cn1 + ClCl → C#Cc1c[nH]c(Cl)n1 + Cl | chlorination of the aromatic ring | -1.169 | -1.151 | 19.5 |
| C#Cc1c[nH]cn1 + O[N+](=O)[O-] → C#Cc1c[nH]c([N+](=O)[O-])n1 + O | nitration of the aromatic ring with nitric acid | -1.104 | -1.046 | 17.7 |
| C#Cc1c[nH]cn1 + [H][H] → C=Cc1c[nH]cn1 | hydrogenation of the C#C bond to C=C | -1.876 | -1.489 | 25.2 |
| C#Cc1c[nH]cn1 + C → C#C + Cc1c[nH]cn1 | exchange of groups with methane | 0.266 | 0.251 | -4.2 |
| C#Cc1c[nH]cn1 + ClCl → C#Cc1nc[nH]c1Cl + Cl | chlorination of the aromatic ring | -1.108 | -1.094 | 18.5 |
| C#Cc1c[nH]cn1 + O[N+](=O)[O-] → C#Cc1nc[nH]c1[N+](=O)[O-] + O | nitration of the aromatic ring with nitric acid | -1.118 | -1.060 | 17.9 |
| Nc1ncc(C2CC2)cn1 + ClCl → Nc1ncc(C2CC2)c(Cl)n1 + Cl | chlorination of the aromatic ring | -1.379 | -1.357 | 22.9 |
| Nc1ncc(C2CC2)cn1 + [H][H] → CCCc1cnc(N)nc1 | opening of the three-membered ring with hydrogen | -1.574 | -1.252 | 21.2 |
| Nc1ncc(C2CC2)cn1 + O[N+](=O)[O-] → Nc1ncc(C2CC2)c([N+](=O)[O-])n1 + O | nitration of the aromatic ring with nitric acid | -1.192 | -1.147 | 19.4 |
| Nc1ncc(C2CC2)cn1 + [H][H] → CC(C)c1cnc(N)nc1 | opening of the three-membered ring with hydrogen | -1.608 | -1.266 | 21.4 |
| Nc1ncc(C2CC2)cn1 + ClCl → Nc1ncc(C2(Cl)CC2)cn1 + Cl | chlorination of a saturated carbon | -1.253 | -1.231 | 20.8 |
| Nc1ncc(C2CC2)cn1 + ClCl → Nc1ncc(C2CC2Cl)cn1 + Cl | chlorination of a saturated carbon | -1.206 | -1.193 | 20.2 |
| O=C(O)c1ccc2cc(F)oc2c1 + O[N+](=O)[O-] → O=C(O)c1ccc2c([N+](=O)[O-])c(F)oc2c1 + O | nitration of the aromatic ring with nitric acid | -1.008 | -0.950 | 16.1 |
| O=C(O)c1ccc2cc(F)oc2c1 + CO → COC(=O)c1ccc2cc(F)oc2c1 + O | esterification with methanol | -0.215 | -0.163 | 2.8 |
| O=C(O)c1ccc2cc(F)oc2c1 + C → Cc1ccc2cc(F)oc2c1 + O=CO | exchange of groups with methane | 0.459 | 0.340 | -5.7 |
| O=C(O)c1ccc2cc(F)oc2c1 + ClCl → O=C(O)c1ccc2c(Cl)c(F)oc2c1 + Cl | chlorination of the aromatic ring | -1.044 | -1.028 | 17.4 |
| O=C(O)c1ccc2cc(F)oc2c1 + CN → CNC(=O)c1ccc2cc(F)oc2c1 + O | condensation of the acid with methylamine | -0.236 | -0.203 | 3.4 |
| O=C(O)c1ccc2cc(F)oc2c1 → Fc1cc2ccccc2o1 + O=C=O | loss of carbon dioxide | -0.160 | -0.623 | 10.5 |
| O=C(O)c1ccc2cc(F)oc2c1 + ClCl → O=C(O)c1ccc2cc(F)oc2c1Cl + Cl | chlorination of the aromatic ring | -0.945 | -0.918 | 15.5 |
| O=C(O)c1ccc2cc(F)oc2c1 + O[N+](=O)[O-] → O=C(O)c1cc([N+](=O)[O-])c2cc(F)oc2c1 + O | nitration of the aromatic ring with nitric acid | -1.252 | -1.187 | 20.1 |
| O=C1CC([N+](=O)[O-])CN1C1CC1 + ClCl → O=C1CC(Cl)([N+](=O)[O-])CN1C1CC1 + Cl | chlorination of a saturated carbon | -1.090 | -1.052 | 17.8 |
| O=C1CC([N+](=O)[O-])CN1C1CC1 + [H][H] → CC(C)N1CC([N+](=O)[O-])CC1=O | opening of the three-membered ring with hydrogen | -1.718 | -1.376 | 23.3 |
| O=C1CC([N+](=O)[O-])CN1C1CC1 + 3 [H][H] → NC1CC(=O)N(C2CC2)C1 + 2 O | reduction of the nitro group with hydrogen | -4.554 | -4.414 | 74.6 |
| O=C1CC([N+](=O)[O-])CN1C1CC1 + [H][H] → CCCN1CC([N+](=O)[O-])CC1=O | opening of the three-membered ring with hydrogen | -1.647 | -1.310 | 22.1 |
| O=C1CC([N+](=O)[O-])CN1C1CC1 + ClCl → O=C1CC([N+](=O)[O-])CN1C1(Cl)CC1 + Cl | chlorination of a saturated carbon | -1.317 | -1.278 | 21.6 |
| NCC1CCCC(CN)N1 + C → CC1CCCC(CN)N1 + CN | exchange of groups with methane | 0.170 | 0.089 | -1.5 |
| NCC1CCCC(CN)N1 + ClCl → NCC1CC(Cl)CC(CN)N1 + Cl | chlorination of a saturated carbon | -1.427 | -1.400 | 23.7 |
| NCC1CCCC(CN)N1 + ClCl → NCC1CCCC(Cl)(CN)N1 + Cl | chlorination of a saturated carbon | -1.785 | -1.738 | 29.4 |
| C1=CN(c2ccncc2)C=CN1 + O → OC1CNC=CN1c1ccncc1 | addition of water to the C=C bond | -0.586 | -0.066 | 1.1 |
| C1=CN(c2ccncc2)C=CN1 + ClCl → Clc1cc(N2C=CNC=C2)ccn1 + Cl | chlorination of the aromatic ring | -1.367 | -1.339 | 22.6 |
| C1=CN(c2ccncc2)C=CN1 + O → OC1CN(c2ccncc2)C=CN1 | addition of water to the C=C bond | -0.599 | -0.086 | 1.5 |
| C1=CN(c2ccncc2)C=CN1 + O[N+](=O)[O-] → O=[N+]([O-])c1cc(N2C=CNC=C2)ccn1 + O | nitration of the aromatic ring with nitric acid | -1.314 | -1.247 | 21.1 |
| C1=CN(c2ccncc2)C=CN1 + Br → BrC1CN(c2ccncc2)C=CN1 | addition of hydrogen bromide to the C=C bond | -0.778 | -0.280 | 4.7 |
| C1=CN(c2ccncc2)C=CN1 + O[N+](=O)[O-] → O=[N+]([O-])c1cnccc1N1C=CNC=C1 + O | nitration of the aromatic ring with nitric acid | -1.007 | -0.925 | 15.6 |
| C1=CN(c2ccncc2)C=CN1 + ClCl → Clc1cnccc1N1C=CNC=C1 + Cl | chlorination of the aromatic ring | -1.063 | -1.032 | 17.4 |
| C1=CN(c2ccncc2)C=CN1 + BrBr → BrC1NC=CN(c2ccncc2)C1Br | addition of bromine to the C=C bond | -1.424 | -0.907 | 15.3 |
| O=c1cc(CCO)oc2ccccc12 + C → CCO + Cc1cc(=O)c2ccccc2o1 | exchange of groups with methane | 0.105 | 0.002 | -0.0 |
| O=c1cc(CCO)oc2ccccc12 + ClCl → O=c1cc(CC(O)Cl)oc2ccccc12 + Cl | chlorination of a saturated carbon | -1.432 | -1.376 | 23.3 |
| O=c1cc(CCO)oc2ccccc12 + C → CCc1cc(=O)c2ccccc2o1 + CO | exchange of groups with methane | 0.248 | 0.149 | -2.5 |
| O=c1cc(CCO)oc2ccccc12 + O[N+](=O)[O-] → O=c1c([N+](=O)[O-])c(CCO)oc2ccccc12 + O | nitration of the aromatic ring with nitric acid | -1.002 | -0.916 | 15.5 |
| O=c1cc(CCO)oc2ccccc12 → O=CCc1cc(=O)c2ccccc2o1 + [H][H] | loss of hydrogen from the alcohol | 0.843 | 0.447 | -7.6 |
| O=c1cc(CCO)oc2ccccc12 + O[N+](=O)[O-] → O=c1cc(CCO)oc2c([N+](=O)[O-])cccc12 + O | nitration of the aromatic ring with nitric acid | -1.067 | -0.984 | 16.6 |
| O=c1cc(CCO)oc2ccccc12 + ClCl → O=c1cc(CCO)oc2ccc(Cl)cc12 + Cl | chlorination of the aromatic ring | -1.224 | -1.198 | 20.3 |
| O=c1cc(CCO)oc2ccccc12 + ClCl → O=c1cc(CCO)oc2cc(Cl)ccc12 + Cl | chlorination of the aromatic ring | -1.243 | -1.223 | 20.7 |